A relaxed molecule, calculated positions (bohr). Atoms in the order of the SMILES, hydrogens last

atom x y z
O1 10.887 -1.003 -1.861
B2 8.483 -0.106 -1.770
O3 8.027 2.261 -2.685
C4 6.415 -1.871 -0.621
C5 3.964 -1.245 -0.382
C6 2.124 -2.965 0.714
N7 -0.247 -2.581 1.064
O8 -0.948 -0.182 0.225
C9 -3.477 0.320 0.595
C10 -5.195 -1.390 1.600
C11 -7.703 -0.638 1.870
C12 -8.485 1.762 1.155
C13 -6.730 3.444 0.150
C14 -4.223 2.732 -0.132
H15 12.033 0.197 -2.592
H16 6.298 2.777 -2.571
H17 6.988 -3.728 0.034
H18 3.251 0.574 -0.991
H19 2.754 -4.808 1.343
H20 -4.583 -3.249 2.155
H21 -9.051 -1.961 2.650
H22 -10.437 2.319 1.374
H23 -7.311 5.319 -0.413
H24 -2.836 4.015 -0.905

Bonds of each atom but hydrogen, with their lengths:
O1: B2 2.568, H15 1.813
B2: O1 2.568, O3 2.578, C4 2.952
O3: B2 2.578, H16 1.808
C4: B2 2.952, C5 2.541, H17 2.051
C5: C4 2.541, C6 2.747, H18 2.046
C6: C5 2.747, N7 2.427, H19 2.047
N7: C6 2.427, O8 2.636
O8: N7 2.636, C9 2.605
C9: O8 2.605, C10 2.624, C14 2.627
C10: C9 2.624, C11 2.632, H20 2.034
C11: C10 2.632, C12 2.623, H21 2.043
C12: C11 2.623, C13 2.630, H22 2.042
C13: C12 2.630, C14 2.621, H23 2.042
C14: C9 2.627, C13 2.621, H24 2.041

Double bonds: C4=C5, C6=N7
Aromatic bonds: C9:C10, C9:C14, C10:C11, C11:C12, C12:C13, C13:C14

C4=C5 E: B2 and C6 on opposite sides
C6=N7 Z: C5 and O8 on the same side

SMILES: OB(O)/C=C/C=N\Oc1ccccc1